Vibrations (computed, isolated molecules, harmonic)

**C[S@](=O)C(=O)C(=O)O, C3H4O4S**

Frequencies (harmonic, cm-1): 37, 57, 195, 215, 269, 302, 325, 366, 394, 444, 542, 686, 723, 758, 875, 959, 963, 981, 1067, 1256, 1334, 1456, 1473, 1484, 1798, 1848, 3050, 3162, 3169, 3230
Zero-point energy: 200 kJ/mol
Entropy at 298.15 K (vibrations below 60 cm^-1 counted as 60): 383.6 J/(mol K)
Rotational constants (GHz): 2.796, 1.444, 1.081

**CCC/N=C/CC(F)(F)F, C6H10F3N**

Frequencies (harmonic, cm-1): 29, 48, 73, 101, 125, 209, 241, 282, 312, 357, 370, 458, 533, 542, 610, 662, 763, 841, 894, 900, 911, 984, 1037, 1068, 1099, 1139, 1157, 1190, 1199, 1271, 1280, 1313, 1320, 1331, 1370, 1399, 1418, 1419, 1470, 1496, 1505, 1509, 1520, 1729, 2976, 3027, 3036, 3044, 3064, 3072, 3089, 3113, 3121, 3149
Zero-point energy: 420 kJ/mol
Entropy at 298.15 K (vibrations below 60 cm^-1 counted as 60): 435.9 J/(mol K)
Rotational constants (GHz): 3.273, 0.474, 0.459

**C#CCCC(=O)C(=O)CCC, C9H12O2**

Frequencies (harmonic, cm-1): 24, 55, 69, 70, 84, 98, 138, 229, 248, 267, 296, 326, 360, 363, 476, 554, 580, 647, 653, 705, 730, 776, 829, 873, 901, 962, 985, 1013, 1069, 1082, 1105, 1140, 1181, 1201, 1250, 1308, 1310, 1328, 1345, 1408, 1421, 1423, 1450, 1452, 1484, 1499, 1510, 1516, 1761, 1766, 2179, 3035, 3036, 3056, 3056, 3065, 3065, 3089, 3090, 3109, 3114, 3120, 3465
Zero-point energy: 495 kJ/mol
Entropy at 298.15 K (vibrations below 60 cm^-1 counted as 60): 476.9 J/(mol K)
Rotational constants (GHz): 3.918, 0.382, 0.351